## Tautomers, computed (gas phase, 298.15 K, ±0.018 eV)

tautomer A: tautomer B | ΔH (A to B) (eV) | ΔG (A to B) (eV)
COC(=O)CC1CCC1: COC(O)=CC1CCC1 | 1.089 | 1.089
COC(=O)CCC(C)=O: C=C(O)CC=C(O)OC | 1.643 | 1.680
COC(=O)CCC(C)=O: COC(O)=CC=C(C)O | 1.411 | 1.450
COC(=O)CCC(C)=O: C=C(O)CCC(=O)OC | 0.496 | 0.540
COC(=O)CCC(C)=O: COC(O)=CCC(C)=O | 1.080 | 1.100
COC(=O)CCCl: COC(O)=CCCl | 1.046 | 1.059